Isomers (calculated, isolated molecules, 298.15 K):

**C7H11NO3 (±0.009 eV)**

{"isomer": "C=C(CO/C=C\\N)CC(=O)O", "delta_h_relative_to_the_lowest_isomer_listed_ev": 0.000}
{"isomer": "C=C(CO/C=C/N)CC(=O)O", "delta_h_relative_to_the_lowest_isomer_listed_ev": 0.195}

**C8H12O2 (±0.009 eV)**

{"isomer": "O=C[C@@H]1C[C@@H](C2CC2)CO1", "delta_h_relative_to_the_lowest_isomer_listed_ev": 0.000}
{"isomer": "O=C[C@@H]1C[C@H](C2CC2)CO1", "delta_h_relative_to_the_lowest_isomer_listed_ev": 0.007}

**C10H16O (±0.009 eV)**

{"isomer": "C1C[C@@H]2CC[C@@H]3CC[C@@H]3[C@H]2O1", "delta_h_relative_to_the_lowest_isomer_listed_ev": 0.000}
{"isomer": "C1C[C@@H]2CC[C@@H]3CC[C@H]3[C@@H]2O1", "delta_h_relative_to_the_lowest_isomer_listed_ev": 0.204}
{"isomer": "C1C[C@@H]2CC[C@H]3CC[C@@H]3[C@H]2O1", "delta_h_relative_to_the_lowest_isomer_listed_ev": 0.248}
{"isomer": "C1C[C@@H]2CC[C@@H]3CC[C@H]3[C@H]2O1", "delta_h_relative_to_the_lowest_isomer_listed_ev": 0.718}

**C9H10ClNO3S (±0.03 eV)**

{"isomer": "CS(=O)(=O)CNC(=O)c1cccc(Cl)c1", "delta_h_relative_to_the_lowest_isomer_listed_ev": 0.000}
{"isomer": "CS(=O)(=O)c1cccc(NC(=O)CCl)c1", "delta_h_relative_to_the_lowest_isomer_listed_ev": 0.070}
{"isomer": "CS(=O)(=O)c1cccc(C(=O)NCCl)c1", "delta_h_relative_to_the_lowest_isomer_listed_ev": 0.081}
{"isomer": "CS(=O)(=O)[C@@H](Cl)NC(=O)c1ccccc1", "delta_h_relative_to_the_lowest_isomer_listed_ev": 0.161}
{"isomer": "C[S@@](=O)N[C@H](C(=O)O)c1ccc(Cl)cc1", "delta_h_relative_to_the_lowest_isomer_listed_ev": 0.303}
{"isomer": "CS(=O)(=O)/C(Cc1ccc(Cl)cc1)=N/O", "delta_h_relative_to_the_lowest_isomer_listed_ev": 2.161}
{"isomer": "CS(=O)(=O)[C@@H](Cc1ccc(Cl)cc1)N=O", "delta_h_relative_to_the_lowest_isomer_listed_ev": 2.872}
{"isomer": "C[S@@](=O)[C@@H](Cl)Cc1ccc([N+](=O)[O-])cc1", "delta_h_relative_to_the_lowest_isomer_listed_ev": 3.460}

**C12H11F3O (±0.011 eV)**

{"isomer": "C=CO[C@@H](/C=C/c1ccccc1)C(F)(F)F", "delta_h_relative_to_the_lowest_isomer_listed_ev": 0.000}
{"isomer": "C=CO[C@@H](/C=C\\c1ccccc1)C(F)(F)F", "delta_h_relative_to_the_lowest_isomer_listed_ev": 0.032}

**C6H7BN2O3 (±0.01 eV)**

{"isomer": "O/N=C(\\B(O)O)c1cccnc1", "delta_h_relative_to_the_lowest_isomer_listed_ev": 0.000}
{"isomer": "O/N=C(/B(O)O)c1cccnc1", "delta_h_relative_to_the_lowest_isomer_listed_ev": 0.002}

**C14H20N4O4 (±0.014 eV)**

{"isomer": "CCO[C@@H]1CCN[C@@H](CCc2cnc(C(=O)[N+](=O)[O-])cn2)C1", "delta_h_relative_to_the_lowest_isomer_listed_ev": 0.000}
{"isomer": "CCO[C@@H]1CCN[C@H](CCc2cnc(C(=O)[N+](=O)[O-])cn2)C1", "delta_h_relative_to_the_lowest_isomer_listed_ev": 0.175}

**C8H13ClO (±0.009 eV)**

{"isomer": "C=C(Cl)CO/C=C/C(C)C", "delta_h_relative_to_the_lowest_isomer_listed_ev": 0.000}
{"isomer": "C=C(Cl)CO/C=C\\C(C)C", "delta_h_relative_to_the_lowest_isomer_listed_ev": 0.019}